## Bonds broken and formed (computed, gas phase, 298.15 K, bond dissociation enthalpies in kJ/mol, ±2 kJ/mol)

NC(=O)CC(CO)OC(F)(F)F + hydrogen chloride (Cl) → NC(=O)C(Cl)C(CO)OC(F)(F)F + hydrogen ([H][H])
Broken: C-H in NC(=O)CC(CO)OC(F)(F)F 401, Cl-H in hydrogen chloride (Cl) 431
Formed: C-Cl in NC(=O)C(Cl)C(CO)OC(F)(F)F 331, H-H in hydrogen ([H][H]) 435
ΔH = 832 - 766 = 66 kJ/mol

CN=NCc1ccc(Cl)cc1 + chloromethane (CCl) → Cc1ccc(Cl)cc1 + CN=NCCl
Broken: C-C in CN=NCc1ccc(Cl)cc1 381, C-Cl in chloromethane (CCl) 350
Formed: C-C in Cc1ccc(Cl)cc1 435, C-Cl in CN=NCCl 294
ΔH = 731 - 729 = 2 kJ/mol

C#CCC(=O)c1cccc(C#N)c1 + water (O) → N#CO + C#CCC(=O)c1ccccc1
Broken: C-C in C#CCC(=O)c1cccc(C#N)c1 556, O-H in water (O) 496
Formed: C-O in N#CO 492, C-H in C#CCC(=O)c1ccccc1 472
ΔH = 1052 - 964 = 88 kJ/mol

Clc1cnoc1 + chloromethane (CCl) → Cc1nocc1Cl + hydrogen chloride (Cl)
Broken: C-H in Clc1cnoc1 496, C-Cl in chloromethane (CCl) 350
Formed: C-C in Cc1nocc1Cl 472, H-Cl in hydrogen chloride (Cl) 431
ΔH = 846 - 903 = -57 kJ/mol

OCC(Br)c1ccccc1 + hydrogen fluoride (F) → fluorobenzene (Fc1ccccc1) + OCCBr
Broken: C-C in OCC(Br)c1ccccc1 433, F-H in hydrogen fluoride (F) 570
Formed: C-F in fluorobenzene (Fc1ccccc1) 530, C-H in OCCBr 420
ΔH = 1003 - 950 = 53 kJ/mol